Conformers (calculated, gas phase, atoms numbered as in the SMILES, hydrogens last, ±0.4 kJ/mol)

**COc1cccc(SC)n1**

conformer  shape                                ΔE (kJ/mol)
1          C1-O2-C3-C4 -179°; C6-C7-S8-C9 180°  0.0
2          C1-O2-C3-C4 0°; C6-C7-S8-C9 -180°    13.3

**CO[C@@]1(NC(C)=O)NCC[C@@H]2CNCN(CN)[C@@H]21**

conformer  shape                                                                                                                                                                                                                                                                                                                                             ΔE (kJ/mol)
1          C1-O2-C3-N4 -165°; O2-C3-N4-C5 75°; C3-N4-C5-C6 -165°; C14-N15-C16-N17 -61°; N15-C16-N17-H39 -95°; O2 on C3 equatorial; N4 on C3 axial; C12 on C11 axial; N15 on C18 equatorial; C10 on C11 equatorial; C16 on N15 equatorial; C3 on C18 axial; hydrogen bond N4-H···N17 2.21 Å; hydrogen bond N8-H···O7 2.03 Å; hydrogen bond N17-H···O2 2.18 Å  0.0
2          C1-O2-C3-N4 -71°; O2-C3-N4-C5 97°; C3-N4-C5-C6 -175°; C14-N15-C16-N17 -62°; N15-C16-N17-H39 -100°; O2 on C3 equatorial; N4 on C3 axial; C12 on C11 axial; N15 on C18 equatorial; C10 on C11 equatorial; C16 on N15 equatorial; C3 on C18 axial; hydrogen bond N4-H···N17 2.16 Å; hydrogen bond N8-H···O7 2.09 Å; hydrogen bond N17-H···O2 2.27 Å  0.5
3          C1-O2-C3-N4 -51°; O2-C3-N4-C5 -57°; C3-N4-C5-C6 -162°; C14-N15-C16-N17 129°; N15-C16-N17-H39 -179°; O2 on C3 axial; N4 on C3 equatorial; C12 on C11 equatorial; N15 on C18 axial; C10 on C11 axial; C16 on N15 axial; C3 on C18 equatorial; hydrogen bond N4-H···N17 2.03 Å                                                                       7.0
4          C1-O2-C3-N4 -166°; O2-C3-N4-C5 71°; C3-N4-C5-C6 -170°; C14-N15-C16-N17 -123°; N15-C16-N17-H39 -56°; hydrogen bond N4-H···N15 2.17 Å; hydrogen bond N8-H···O7 2.11 Å; hydrogen bond N17-H···O2 2.20 Å                                                                                                                                              8.6
5          C1-O2-C3-N4 59°; O2-C3-N4-C5 51°; C3-N4-C5-C6 -6°; C14-N15-C16-N17 73°; N15-C16-N17-H39 172°; O2 on C3 axial; N4 on C3 equatorial; C12 on C11 equatorial; N15 on C18 axial; C10 on C11 axial; C16 on N15 equatorial; C3 on C18 equatorial; hydrogen bond N4-H···N17 1.94 Å                                                                        25.8

**CO[C@@]1(NC(C)=O)NCC[C@@H]2CNCN(CN)[C@H]21**

conformer  shape                                                                                                                                                                                                                                                                                                                  ΔE (kJ/mol)
1          C1-O2-C3-N4 -65°; O2-C3-N4-C5 176°; C3-N4-C5-C6 162°; C14-N15-C16-N17 -135°; N15-C16-N17-H39 -169°; O2 on C3 axial; N4 on C3 equatorial; C12 on C11 equatorial; N15 on C18 equatorial; C10 on C11 equatorial; C16 on N15 axial; C3 on C18 equatorial; hydrogen bond N4-H···N17 2.08 Å; hydrogen bond N8-H···O7 2.06 Å  0.0
2          C1-O2-C3-N4 -67°; O2-C3-N4-C5 -167°; C3-N4-C5-C6 -18°; C14-N15-C16-N17 75°; N15-C16-N17-H39 61°; O2 on C3 axial; N4 on C3 equatorial; C12 on C11 equatorial; N15 on C18 equatorial; C10 on C11 equatorial; C16 on N15 axial; C3 on C18 equatorial; hydrogen bond N17-H···O2 2.26 Å                                     32.3
3          C1-O2-C3-N4 -72°; O2-C3-N4-C5 167°; C3-N4-C5-C6 -178°; C14-N15-C16-N17 -60°; N15-C16-N17-H39 163°; O2 on C3 axial; N4 on C3 equatorial; C12 on C11 equatorial; N15 on C18 equatorial; C10 on C11 equatorial; C16 on N15 equatorial; C3 on C18 equatorial; hydrogen bond N8-H···O7 2.03 Å                               34.2
4          C1-O2-C3-N4 -72°; O2-C3-N4-C5 171°; C3-N4-C5-C6 180°; C14-N15-C16-N17 60°; N15-C16-N17-H39 65°; O2 on C3 axial; N4 on C3 equatorial; C12 on C11 equatorial; N15 on C18 equatorial; C10 on C11 equatorial; C16 on N15 equatorial; C3 on C18 equatorial; hydrogen bond N8-H···O7 2.05 Å                                  36.5
5          C1-O2-C3-N4 55°; O2-C3-N4-C5 51°; C3-N4-C5-C6 -7°; C14-N15-C16-N17 -75°; N15-C16-N17-H39 73°; O2 on C3 axial; N4 on C3 equatorial; C12 on C11 equatorial; N15 on C18 equatorial; C10 on C11 equatorial; C16 on N15 equatorial; C3 on C18 equatorial; hydrogen bond N4-H···N17 2.03 Å                                   37.4

**CO[C@@]1(NC(C)=O)NCC[C@H]2CNCN(CN)[C@H]21**

conformer  shape                                                                                                                                                                                                                                                                        ΔE (kJ/mol)
1          C1-O2-C3-N4 -67°; O2-C3-N4-C5 109°; C3-N4-C5-C6 178°; C14-N15-C16-N17 158°; N15-C16-N17-H39 165°; hydrogen bond N4-H···N15 2.23 Å; hydrogen bond N8-H···O7 1.93 Å                                                                                                            0.0
2          C1-O2-C3-N4 -72°; O2-C3-N4-C5 -178°; C3-N4-C5-C6 160°; C14-N15-C16-N17 70°; N15-C16-N17-H39 -73°; hydrogen bond N8-H···O7 2.19 Å                                                                                                                                             3.1
3          C1-O2-C3-N4 -67°; O2-C3-N4-C5 109°; C3-N4-C5-C6 179°; C14-N15-C16-N17 147°; N15-C16-N17-H39 73°; hydrogen bond N4-H···N15 2.20 Å; hydrogen bond N8-H···O7 1.92 Å                                                                                                             7.6
4          C1-O2-C3-N4 41°; O2-C3-N4-C5 66°; C3-N4-C5-C6 -173°; C14-N15-C16-N17 -66°; N15-C16-N17-H39 90°; O2 on C3 equatorial; N4 on C3 axial; C12 on C11 equatorial; N15 on C18 axial; C10 on C11 axial; C16 on N15 equatorial; C3 on C18 equatorial; hydrogen bond N8-H···O7 2.24 Å  12.1

**O=C(Oc1cc(S)ncc1CC(=O)[C@@H]1CO1)[C@H]1CCCNC1**

conformer  shape                                                                                                                   ΔE (kJ/mol)
1          O1-C2-O3-C4 -3°; C2-O3-C4-C5 -107°; C5-C6-S7-H24 180°; C9-C10-C11-C12 -105°; C10-C11-C12-O13 -6°; C2 on C17 axial       0.0
2          O1-C2-O3-C4 0°; C2-O3-C4-C5 -91°; C5-C6-S7-H24 1°; C9-C10-C11-C12 110°; C10-C11-C12-O13 117°; C2 on C17 equatorial      5.9
3          O1-C2-O3-C4 -5°; C2-O3-C4-C5 31°; C5-C6-S7-H24 179°; C9-C10-C11-C12 114°; C10-C11-C12-O13 -41°; C2 on C17 equatorial    8.5
4          O1-C2-O3-C4 -1°; C2-O3-C4-C5 114°; C5-C6-S7-H24 179°; C9-C10-C11-C12 120°; C10-C11-C12-O13 115°; C2 on C17 equatorial   8.6
5          O1-C2-O3-C4 -4°; C2-O3-C4-C5 -64°; C5-C6-S7-H24 -179°; C9-C10-C11-C12 86°; C10-C11-C12-O13 -122°; C2 on C17 equatorial  17.8

**CC(=O)CSC(C)=O**

conformer  shape                                                  ΔE (kJ/mol)
1          C1-C2-C4-S5 -148°; C2-C4-S5-C6 64°; C4-S5-C6-C7 -176°  0.0
2          C1-C2-C4-S5 -55°; C2-C4-S5-C6 100°; C4-S5-C6-C7 177°   0.1
3          C1-C2-C4-S5 149°; C2-C4-S5-C6 -66°; C4-S5-C6-C7 -179°  0.9
4          C1-C2-C4-S5 26°; C2-C4-S5-C6 64°; C4-S5-C6-C7 177°     4.9
5          C1-C2-C4-S5 180°; C2-C4-S5-C6 180°; C4-S5-C6-C7 -180°  7.0